# Geometry and vibrations (calculated, isolated molecules, Å, at the energy minimum)

## C#Cn1ncc(/C(=N\O)SC)n1, C6H6N4OS

18
C#Cn1ncc(/C(=N\O)SC)n1 C6H6N4OS
C 1.9092 -1.8988 4.0082
C 1.6739 -1.2255 3.0430
N 1.4091 -0.4656 1.9540
N 2.1728 0.5818 1.6133
C 1.5891 1.0424 0.5198
C 0.4625 0.2386 0.2268
C -0.5362 0.2777 -0.8438
N -0.5935 1.1250 -1.8070
O 0.4450 2.0699 -1.7414
S -1.7551 -0.9815 -0.7633
C -2.7236 -0.5655 -2.2183
N 0.3744 -0.7118 1.1560
H 2.1162 -2.4946 4.8614
H 1.9757 1.8947 -0.0014
H 0.2601 2.6154 -2.5089
H -3.1478 0.4298 -2.1272
H -2.1144 -0.6241 -3.1150
H -3.5171 -1.3080 -2.2562

Frequencies (harmonic, cm-1): 31, 75, 98, 116, 182, 199, 217, 230, 273, 273, 351, 393, 420, 479, 536, 574, 582, 584, 663, 693, 701, 730, 742, 892, 952, 981, 982, 994, 1000, 1076, 1214, 1268, 1340, 1358, 1376, 1402, 1448, 1466, 1483, 1522, 1650, 2229, 3059, 3158, 3161, 3323, 3470, 3842
Zero-point energy: 76.9 kcal/mol
Entropy at 298.15 K (vibrations below 60 cm^-1 counted as 60): 450.4 J/(mol K)
Rotational constants (GHz): 1.564, 0.514, 0.388

## C#Cn1ncc(CC(=O)Oc2nnns2)n1, C7H4N6O2S

20
C#Cn1ncc(CC(=O)Oc2nnns2)n1 C7H4N6O2S
C -2.2117 4.8159 -1.9700
C -1.6456 3.9531 -1.3577
N -1.0053 2.9824 -0.6643
N -0.9413 2.9842 0.6720
C -0.2407 1.8948 0.9440
C 0.1037 1.2577 -0.2636
C 0.8984 0.0280 -0.5305
C 0.5004 -1.1336 0.3324
O -0.2184 -1.1212 1.2887
O 1.1209 -2.2680 -0.1180
C 0.9202 -3.4237 0.5537
N 1.5230 -4.4968 0.1313
N 1.2071 -5.5540 0.9197
N 0.4098 -5.3106 1.8889
S -0.0479 -3.6968 1.9300
N -0.3923 1.9612 -1.2720
H -2.7122 5.5791 -2.5114
H -0.0320 1.6099 1.9587
H 1.9640 0.1963 -0.3557
H 0.7998 -0.2580 -1.5762

Frequencies (harmonic, cm-1): 16, 21, 60, 75, 89, 119, 139, 183, 240, 295, 318, 328, 375, 418, 543, 559, 570, 584, 588, 639, 662, 663, 679, 695, 699, 719, 767, 808, 873, 924, 954, 957, 989, 1053, 1086, 1170, 1189, 1228, 1251, 1266, 1308, 1348, 1375, 1421, 1449, 1455, 1486, 1577, 1824, 2231, 3052, 3121, 3285, 3470
Zero-point energy: 76.0 kcal/mol
Entropy at 298.15 K (vibrations below 60 cm^-1 counted as 60): 496.7 J/(mol K)
Rotational constants (GHz): 2.162, 0.174, 0.167

## C#Cn1ncc(O)n1, C4H3N3O

11
C#Cn1ncc(O)n1 C4H3N3O
C 0.3659 -1.9375 2.4431
C 0.2712 -1.2594 1.4566
N 0.1593 -0.4945 0.3498
N 0.5653 -0.9085 -0.8529
C 0.2726 0.1057 -1.6512
C -0.3170 1.1202 -0.8730
O -0.7545 2.3078 -1.3104
N -0.3878 0.7385 0.3853
H 0.4498 -2.5394 3.3125
H 0.4826 0.0775 -2.7038
H -1.1073 2.7895 -0.5560

Frequencies (harmonic, cm-1): 113, 150, 327, 382, 388, 413, 562, 566, 601, 637, 696, 708, 757, 844, 975, 1056, 1177, 1222, 1292, 1372, 1423, 1531, 1612, 2228, 3290, 3473, 3817
Zero-point energy: 45.2 kcal/mol
Entropy at 298.15 K (vibrations below 60 cm^-1 counted as 60): 339.1 J/(mol K)
Rotational constants (GHz): 6.915, 1.447, 1.197

## C#Cn1ncnc1SCC1(C(=O)OC)CCCC1, C12H15N3O2S

33
C#Cn1ncnc1SCC1(C(=O)OC)CCCC1 C12H15N3O2S
C -2.1299 4.2839 -2.6604
C -1.1086 4.0134 -2.0882
N 0.0085 3.6651 -1.4176
N 1.2113 4.3054 -1.6017
C 1.9849 3.6553 -0.7665
N 1.3923 2.6485 -0.0571
C 0.1483 2.6780 -0.4858
S -1.2016 1.6830 -0.0346
C -0.3925 0.6391 1.2115
C -0.1439 -0.7904 0.7416
C -1.4798 -1.4559 0.4980
O -2.5546 -0.9587 0.7336
O -1.3395 -2.6891 -0.0112
C -2.5731 -3.3738 -0.2584
C 0.6466 -1.5528 1.8449
C 2.0890 -1.5716 1.3437
C 1.9109 -1.8092 -0.1514
C 0.7707 -0.8568 -0.5157
H -3.0269 4.5314 -3.1705
H 3.0246 3.9089 -0.6566
H -1.0558 0.6436 2.0731
H 0.5485 1.1205 1.4686
H -2.2940 -4.3341 -0.6759
H -3.1827 -2.8104 -0.9597
H -3.1249 -3.5022 0.6691
H 0.2779 -2.5756 1.9209
H 0.5243 -1.0786 2.8188
H 2.5596 -0.6001 1.5103
H 2.6935 -2.3291 1.8396
H 1.6068 -2.8431 -0.3243
H 2.8109 -1.6176 -0.7331
H 1.1729 0.1392 -0.7002
H 0.2264 -1.1662 -1.4047

Frequencies (harmonic, cm-1): 24, 33, 40, 51, 62, 103, 113, 136, 140, 158, 174, 217, 231, 242, 294, 310, 340, 346, 405, 424, 432, 478, 529, 567, 569, 572, 651, 660, 669, 692, 702, 754, 768, 794, 847, 866, 888, 896, 906, 931, 973, 975, 1000, 1036, 1058, 1060, 1072, 1096, 1116, 1186, 1190, 1195, 1216, 1231, 1254, 1255, 1270, 1284, 1301, 1304, 1321, 1336, 1356, 1363, 1383, 1401, 1434, 1455, 1478, 1490, 1494, 1496, 1498, 1509, 1517, 1533, 1776, 2223, 3041, 3050, 3056, 3066, 3069, 3082, 3102, 3107, 3114, 3127, 3148, 3149, 3179, 3271, 3469
Zero-point energy: 164.7 kcal/mol
Entropy at 298.15 K (vibrations below 60 cm^-1 counted as 60): 571.6 J/(mol K)
Rotational constants (GHz): 0.652, 0.249, 0.202

## C#Cn1nnc([C@H](C)N)c1C, C7H10N4

21
C#Cn1nnc([C@H](C)N)c1C C7H10N4
C 0.8858 -2.1556 3.6199
C 0.7641 -1.2665 2.8206
N 0.6161 -0.2891 1.9008
N 0.8390 1.0236 2.2166
N 0.6237 1.6982 1.1386
C 0.2629 0.8594 0.1187
C -0.0778 1.3960 -1.2351
C -1.5793 1.3576 -1.4845
N 0.5936 0.5918 -2.2626
C 0.2519 -0.4284 0.5899
C -0.0707 -1.7431 -0.0193
H 0.9997 -2.9278 4.3388
H 0.2476 2.4411 -1.2336
H -1.9403 0.3303 -1.4444
H -2.1038 1.9453 -0.7338
H -1.8146 1.7664 -2.4678
H 0.3593 0.9509 -3.1794
H 1.5978 0.6744 -2.1638
H -0.1036 -1.6316 -1.0987
H 0.6829 -2.4851 0.2419
H -1.0343 -2.1078 0.3369

Frequencies (harmonic, cm-1): 46, 76, 116, 125, 172, 188, 243, 254, 290, 318, 352, 413, 461, 476, 548, 572, 589, 666, 686, 700, 743, 753, 886, 940, 984, 1014, 1072, 1074, 1107, 1139, 1162, 1218, 1275, 1313, 1326, 1378, 1412, 1420, 1428, 1467, 1499, 1502, 1504, 1511, 1637, 1660, 2221, 3013, 3036, 3044, 3110, 3113, 3132, 3160, 3470, 3493, 3581
Zero-point energy: 105.9 kcal/mol
Entropy at 298.15 K (vibrations below 60 cm^-1 counted as 60): 435.9 J/(mol K)
Rotational constants (GHz): 2.342, 0.738, 0.633

## C#Cn1nnc(N(C)c2ccccc2)c1[Si](C)(C)[C@H](C)NC(C)=O, C17H23N5OSi

47
C#Cn1nnc(N(C)c2ccccc2)c1[Si](C)(C)[C@H](C)NC(C)=O C17H23N5OSi
C -1.0593 4.7136 2.0749
C -1.2868 3.5516 1.8713
N -1.5767 2.2514 1.6361
N -2.8900 1.8545 1.6119
N -2.8933 0.5955 1.3478
C -1.6038 0.1628 1.1953
N -1.2972 -1.1678 0.8893
C -1.3171 -2.1121 1.9952
C -1.5379 -1.6305 -0.4038
C -1.4538 -2.9970 -0.7025
C -1.6291 -3.4449 -2.0067
C -1.8940 -2.5568 -3.0414
C -1.9975 -1.2011 -2.7466
C -1.8288 -0.7383 -1.4485
C -0.7226 1.2082 1.3812
Si 1.1642 1.2327 1.2620
C 1.8670 2.6539 2.2396
C 1.7887 -0.3887 1.9157
C 1.5756 1.4414 -0.5747
C 0.7939 2.5649 -1.2458
N 1.3802 0.1939 -1.3027
C 2.3555 -0.7456 -1.3804
C 1.9694 -2.0231 -2.0828
O 3.4719 -0.5680 -0.9137
H -0.8512 5.7371 2.2640
H -2.2648 -2.6535 2.0516
H -1.1739 -1.5565 2.9171
H -0.5018 -2.8293 1.9020
H -1.2514 -3.7154 0.0767
H -1.5566 -4.5044 -2.2093
H -2.0314 -2.9124 -4.0516
H -2.2257 -0.4914 -3.5301
H -1.9500 0.3153 -1.2388
H 1.6437 3.6212 1.7933
H 1.4937 2.6631 3.2640
H 2.9518 2.5375 2.2781
H 1.3788 -1.2240 1.3496
H 2.8744 -0.4226 1.8226
H 1.5195 -0.5163 2.9653
H 2.6461 1.6532 -0.6326
H 1.1182 2.6959 -2.2780
H -0.2774 2.3523 -1.2515
H 0.9368 3.5082 -0.7180
H 0.4504 -0.0575 -1.5997
H 2.6721 -2.1971 -2.8946
H 0.9534 -2.0071 -2.4730
H 2.0666 -2.8467 -1.3776

Frequencies (harmonic, cm-1): 20, 28, 44, 52, 58, 64, 72, 84, 97, 102, 111, 120, 145, 148, 164, 177, 180, 185, 194, 200, 215, 232, 242, 250, 281, 283, 338, 346, 369, 392, 419, 420, 440, 460, 467, 507, 522, 540, 576, 578, 593, 622, 630, 648, 665, 682, 685, 701, 706, 706, 716, 764, 768, 777, 806, 834, 840, 867, 876, 892, 906, 972, 979, 995, 997, 1008, 1024, 1035, 1049, 1060, 1062, 1108, 1112, 1137, 1146, 1164, 1175, 1178, 1204, 1210, 1273, 1281, 1285, 1289, 1296, 1327, 1333, 1340, 1367, 1405, 1408, 1413, 1420, 1449, 1457, 1463, 1464, 1471, 1478, 1490, 1493, 1496, 1497, 1508, 1520, 1539, 1554, 1578, 1626, 1653, 1727, 2221, 3018, 3024, 3033, 3034, 3050, 3051, 3088, 3097, 3112, 3112, 3120, 3132, 3133, 3134, 3143, 3146, 3181, 3188, 3197, 3211, 3219, 3466, 3584
Zero-point energy: 237.3 kcal/mol
Entropy at 298.15 K (vibrations below 60 cm^-1 counted as 60): 730.1 J/(mol K)
Rotational constants (GHz): 0.309, 0.210, 0.162